Conformers (calculated, isolated molecules, atoms numbered as in the SMILES, hydrogens last, from a machine-learned potential, ±0.1 kcal/mol)

Oc1ccc(Cl)nn1

{"conformer": "1", "shape": "H9-O1-C2-C3 180°", "relative_energy_kcal_per_mol": 0.00}
{"conformer": "2", "shape": "H9-O1-C2-C3 0°", "relative_energy_kcal_per_mol": 6.17}

Sc1ccc(Br)nn1

{"conformer": "1", "shape": "H9-S1-C2-C3 -179°", "relative_energy_kcal_per_mol": 0.00}
{"conformer": "2", "shape": "H9-S1-C2-C3 0°", "relative_energy_kcal_per_mol": 1.60}

Sc1ccc(S)nn1

{"conformer": "1", "shape": "H9-S1-C2-C3 180°; C4-C5-S6-H12 180°", "relative_energy_kcal_per_mol": 0.00}
{"conformer": "2", "shape": "H9-S1-C2-C3 -1°; C4-C5-S6-H12 -180°", "relative_energy_kcal_per_mol": 1.53}

c1cc(C2CC2)nnc1C1CC1

{"conformer": "1", "shape": "C2-C3-C4-C5 145°; N8-C9-C10-C11 35°", "relative_energy_kcal_per_mol": 0.00}
{"conformer": "2", "shape": "C2-C3-C4-C5 -35°; N8-C9-C10-C11 34°", "relative_energy_kcal_per_mol": 1.22}
{"conformer": "3", "shape": "C2-C3-C4-C5 -35°; N8-C9-C10-C11 -145°", "relative_energy_kcal_per_mol": 2.47}

c1ccc(Cc2ccc(C3CC3)nn2)cc1

{"conformer": "1", "shape": "C3-C4-C5-C6 -112°; C4-C5-C6-C7 63°; C8-C9-C10-C11 144°", "relative_energy_kcal_per_mol": 0.00}
{"conformer": "2", "shape": "C3-C4-C5-C6 -63°; C4-C5-C6-C7 -82°; C8-C9-C10-C11 142°", "relative_energy_kcal_per_mol": 0.03}
{"conformer": "3", "shape": "C3-C4-C5-C6 65°; C4-C5-C6-C7 52°; C8-C9-C10-C11 147°", "relative_energy_kcal_per_mol": 0.03}
{"conformer": "4", "shape": "C3-C4-C5-C6 62°; C4-C5-C6-C7 57°; C8-C9-C10-C11 34°", "relative_energy_kcal_per_mol": 1.23}

Brc1cc(Cc2ccccc2)on1

{"conformer": "1", "shape": "C3-C4-C5-C6 0°; C4-C5-C6-C7 87°", "relative_energy_kcal_per_mol": 0.00}
{"conformer": "2", "shape": "C3-C4-C5-C6 -98°; C4-C5-C6-C7 107°", "relative_energy_kcal_per_mol": 0.84}
{"conformer": "3", "shape": "C3-C4-C5-C6 -104°; C4-C5-C6-C7 -108°", "relative_energy_kcal_per_mol": 1.02}